Computed vibrations (isolated molecules, harmonic)

**CO[C@H]1[C@H](C(=O)CO)[C@](C(C)(C)C)(S(=O)(=O)CO)[C@@]1(N)OP(C)C, C14H28NO7PS**

Frequencies (harmonic, cm-1): 40, 59, 71, 77, 84, 96, 103, 106, 113, 136, 143, 150, 154, 170, 182, 186, 200, 208, 212, 218, 224, 229, 239, 263, 268, 271, 280, 297, 301, 307, 310, 327, 343, 357, 367, 380, 405, 410, 421, 431, 442, 496, 501, 536, 544, 572, 580, 611, 624, 682, 697, 714, 719, 730, 746, 771, 825, 832, 846, 868, 892, 898, 918, 937, 947, 954, 961, 970, 972, 974, 983, 1030, 1049, 1070, 1075, 1098, 1111, 1125, 1133, 1156, 1160, 1177, 1186, 1195, 1214, 1237, 1243, 1248, 1253, 1256, 1262, 1298, 1312, 1313, 1326, 1334, 1344, 1351, 1372, 1394, 1399, 1432, 1441, 1454, 1464, 1466, 1467, 1481, 1485, 1488, 1497, 1500, 1505, 1506, 1509, 1513, 1515, 1518, 1536, 1546, 1642, 1752, 3019, 3026, 3032, 3039, 3041, 3049, 3050, 3057, 3089, 3090, 3092, 3098, 3109, 3110, 3116, 3119, 3119, 3124, 3138, 3145, 3153, 3158, 3166, 3192, 3449, 3466, 3551, 3728
Zero-point energy: 271.4 kcal/mol
Entropy at 298.15 K (vibrations below 60 cm^-1 counted as 60): 738.1 J/(mol K)
Rotational constants (GHz): 0.292, 0.189, 0.178

**CO[C@H]1[C@H](C(=O)CO)[C@@](C(C)(C)C)(S(=O)(=O)CO)[C@@]1(N)OP(C)C, C14H28NO7PS**

Frequencies (harmonic, cm-1): 31, 42, 56, 66, 76, 81, 94, 102, 114, 115, 144, 151, 156, 164, 176, 192, 198, 206, 210, 218, 229, 240, 252, 260, 265, 275, 289, 292, 300, 307, 317, 322, 335, 357, 362, 368, 382, 394, 403, 420, 431, 442, 474, 491, 528, 545, 555, 591, 625, 677, 692, 717, 723, 730, 750, 755, 828, 830, 846, 853, 870, 871, 902, 914, 933, 951, 954, 962, 972, 974, 987, 1030, 1040, 1056, 1074, 1076, 1091, 1122, 1131, 1154, 1164, 1178, 1187, 1193, 1205, 1226, 1244, 1248, 1250, 1257, 1272, 1312, 1315, 1319, 1322, 1329, 1340, 1360, 1386, 1402, 1411, 1413, 1436, 1443, 1458, 1463, 1464, 1467, 1473, 1485, 1488, 1491, 1495, 1497, 1504, 1509, 1514, 1522, 1526, 1546, 1657, 1751, 2992, 3018, 3027, 3028, 3049, 3052, 3057, 3071, 3088, 3089, 3105, 3111, 3112, 3116, 3122, 3128, 3131, 3134, 3139, 3144, 3149, 3151, 3172, 3186, 3488, 3579, 3743, 3779
Zero-point energy: 271.0 kcal/mol
Entropy at 298.15 K (vibrations below 60 cm^-1 counted as 60): 749.0 J/(mol K)
Rotational constants (GHz): 0.280, 0.192, 0.171

**COC(=O)CC[C@H](Br)[S@@](C)=O, C6H11BrO3S**

Frequencies (harmonic, cm-1): 23, 38, 56, 82, 142, 160, 166, 193, 200, 221, 243, 247, 309, 336, 350, 406, 489, 578, 654, 683, 710, 732, 857, 903, 948, 959, 992, 1034, 1055, 1098, 1121, 1160, 1185, 1194, 1218, 1243, 1261, 1326, 1337, 1386, 1413, 1459, 1466, 1469, 1481, 1483, 1498, 1508, 1783, 3050, 3053, 3067, 3070, 3104, 3125, 3130, 3149, 3154, 3173, 3183
Zero-point energy: 107.4 kcal/mol
Entropy at 298.15 K (vibrations below 60 cm^-1 counted as 60): 493.3 J/(mol K)
Rotational constants (GHz): 1.026, 0.378, 0.315